Calculated isomers (isolated molecules, 298.15 K):

C15H15NO (±0.7 kcal/mol):

isomer	ΔH relative to the lowest isomer listed (kcal/mol)
O=Cc1cccc(NCCc2ccccc2)c1	0.0
CC(=O)C[C@@H]1CCC=C1c1ccc(C#N)cc1	5.8
C=C(C)c1ncccc1-c1ccc(OC)cc1	17.7
C/N=C(/COc1ccccc1)c1ccccc1	19.0
COc1ccc([C@H]2C=C[C@@H](CC#N)C=C2)cc1	29.6
COc1ccc(N2C[C@@H]2c2ccccc2)cc1	33.4

C8H7NS (±0.2 kcal/mol):

isomer	ΔH relative to the lowest isomer listed (kcal/mol)
C#C[C@@H]1N[C@H]1c1cccs1	0.0
C#C[C@@H]1N[C@@H]1c1cccs1	1.8

C9H18N2OS (±0.2 kcal/mol):

isomer	ΔH relative to the lowest isomer listed (kcal/mol)
CO[C@@]1(NN)CC[C@@H]2CCSC[C@H]21	0.0
CO[C@@]1(NN)CC[C@H]2CCSC[C@@H]21	0.3
CO[C@@]1(NN)CC[C@H]2CCSC[C@H]21	0.6
CO[C@@]1(NN)CC[C@@H]2CCSC[C@@H]21	1.8

C9H18O2SSi (±0.2 kcal/mol):

isomer	ΔH relative to the lowest isomer listed (kcal/mol)
C[Si](C)(C)/C=C/[C@@H]1C[C@@H]1S(C)(=O)=O	0.0
C[Si](C)(C)/C=C\[C@@H]1C[C@H]1S(C)(=O)=O	0.2
C[Si](C)(C)/C=C/[C@@H]1C[C@H]1S(C)(=O)=O	0.5
C[Si](C)(C)/C=C\[C@@H]1C[C@@H]1S(C)(=O)=O	1.8

C5H7F (±0.16 kcal/mol):

isomer	ΔH relative to the lowest isomer listed (kcal/mol)
C=C/C=C/CF	0.0
C=C/C=C\CF	1.7

C5H11FNOP (±0.4 kcal/mol):

isomer	ΔH relative to the lowest isomer listed (kcal/mol)
CP(C)[C@@H](F)CC(N)=O	0.0
CP(C)CC(=O)NCF	0.8
CP(C)CNC(=O)CF	6.1
CP(C)C/C(CF)=N\O	48.6

C12H18O2 (±0.6 kcal/mol):

isomer	ΔH relative to the lowest isomer listed (kcal/mol)
CC[C@@H](O)[C@H](O)Cc1ccc(C)cc1	0.0
CO[C@@](O)(Cc1ccccc1)C(C)C	5.2
CC(C)(C)[C@@H](OCO)c1ccccc1	6.4
CC(C)(C)c1cccc(OCCO)c1	11.5
COC[C@@H](CO)CCc1ccccc1	18.4
CC(C)COCOCc1ccccc1	19.1
O=C(/C=C(\O)C1CCC1)CC1CCC1	40.0
C=C(CO/C=C/C1CCC1)CC(C)=O	58.5

C7H9BrO2 (±0.2 kcal/mol):

isomer	ΔH relative to the lowest isomer listed (kcal/mol)
O=C1O[C@@H](C2CC2)C[C@@H]1Br	0.0
O=C1O[C@@H](C2CC2)C[C@H]1Br	1.3